Bond lengths and angles (calculated, isolated molecules, atoms numbered as in the SMILES, hydrogens last)

CC(=O)O[C@@H]1C[C@H](C(N)=O)C(=O)O1:

bond: length (Å)
C1-C2: 1.494
C2=O3: 1.203
C2-O4: 1.356
O4-C5: 1.423
C5-C6: 1.520
C6-C7: 1.517
C7-C8: 1.537
C8-N9: 1.350
C8=O10: 1.214
C7-C11: 1.520
C11=O12: 1.196
C11-O13: 1.358
O13-C5: 1.415

angle: value (degrees)
C1-C2-O3: 126.6
C1-C2-O4: 110.8
O3-C2-O4: 122.5
C2-O4-C5: 115.0
O4-C5-C6: 110.7
O4-C5-O13: 104.4
C6-C5-O13: 105.7
C5-C6-C7: 101.3
C6-C7-C8: 113.3
C6-C7-C11: 103.1
C8-C7-C11: 111.1
C7-C8-N9: 113.8
C7-C8-O10: 122.0
N9-C8-O10: 124.2

CC(=O)O[C@@H]1C[C@@H](C(N)=O)OC1=O:

bond: length (Å)
C1-C2: 1.495
C2=O3: 1.199
C2-O4: 1.362
O4-C5: 1.412
C5-C6: 1.513
C6-C7: 1.528
C7-C8: 1.526
C8-N9: 1.349
C8=O10: 1.215
C7-O11: 1.441
O11-C12: 1.364
C12=O13: 1.190
C12-C5: 1.523

angle: value (degrees)
C1-C2-O3: 126.4
C1-C2-O4: 110.2
O3-C2-O4: 123.4
C2-O4-C5: 115.8
O4-C5-C6: 112.5
O4-C5-C12: 110.5
C6-C5-C12: 103.0
C5-C6-C7: 101.0
C6-C7-C8: 111.8
C6-C7-O11: 105.7
C8-C7-O11: 111.7
C7-C8-N9: 115.7
C7-C8-O10: 119.7
N9-C8-O10: 124.6

CC(=O)O[C@@H]1C[C@H](C)C(=O)O1:

bond: length (Å)
C1-C2: 1.496
C2=O3: 1.198
C2-O4: 1.365
O4-C5: 1.420
C5-C6: 1.521
C6-C7: 1.526
C7-C8: 1.527
C7-C9: 1.518
C9=O10: 1.192
C9-O11: 1.370
O11-C5: 1.414

angle: value (degrees)
C1-C2-O3: 126.3
C1-C2-O4: 110.3
O3-C2-O4: 123.4
C2-O4-C5: 115.7
O4-C5-C6: 108.5
O4-C5-O11: 108.8
C6-C5-O11: 106.2
C5-C6-C7: 103.2
C6-C7-C8: 114.5
C6-C7-C9: 102.8
C8-C7-C9: 109.8
C7-C9-O10: 128.2
C7-C9-O11: 109.9
O10-C9-O11: 121.8

CC(=O)O[C@@H]1C[C@H](C2CC2)C(=O)O1:

bond: length (Å)
C1-C2: 1.497
C2=O3: 1.204
C2-O4: 1.351
O4-C5: 1.432
C5-C6: 1.522
C6-C7: 1.526
C7-C8: 1.510
C8-C9: 1.498
C9-C10: 1.505
C7-C11: 1.520
C11=O12: 1.191
C11-O13: 1.373
O13-C5: 1.404
C10-C8: 1.503

angle: value (degrees)
C1-C2-O3: 126.0
C1-C2-O4: 110.9
O3-C2-O4: 123.1
C2-O4-C5: 115.1
O4-C5-C6: 111.5
O4-C5-O13: 105.5
C6-C5-O13: 106.5
C5-C6-C7: 102.6
C6-C7-C8: 114.3
C6-C7-C11: 102.6
C8-C7-C11: 110.3
C7-C8-C9: 118.9
C7-C8-C10: 118.4
C9-C8-C10: 60.2